## Bond dissociation enthalpies (calculated, isolated molecules, 298.15 K, ±0.4 kcal/mol)

### C=CCC(=O)O

bond: radicals formed, bond dissociation enthalpy (kcal/mol)
C-C: [CH2]C=C + O=[C]O, 77.6
C-H: C=C[CH]C(=O)O + [H], 81.5
C-C: [CH]=C + [CH2]C(=O)O, 96.2
C-H: C=[C]CC(=O)O + [H], 109.1
C-O: C=CC[C]=O + [OH], 109.1
O-H: C=CCC([O])=O + [H], 109.8
C-H: [CH]=CCC(=O)O + [H], 111.3

### CSC=CC(O)C1CO1

C-S: [CH3] + OC(C=C[S])C1CO1, 67.3
C-H: CSC=C[C](O)C1CO1 + [H], 76.0
C-C: CSC=C[CH]O + [CH]1CO1, 77.6
C-O: CSC=C[CH]C1CO1 + [OH], 79.3
C-S: C[S] + [CH]=CC(O)C1CO1, 86.5
C-H: [CH2]SC=CC(O)C1CO1 + [H], 94.4
C-C: [CH]=CSC + O[CH]C1CO1, 95.7
C-H: CS[C]=CC(O)C1CO1 + [H], 103.5
C-H: CSC=CC(O)[C]1CO1 + [H], 104.5
C-H: CSC=CC(O)C1[CH]O1 + [H], 104.7
O-H: CSC=CC([O])C1CO1 + [H], 109.0
C-H: CSC=[C]C(O)C1CO1 + [H], 111.4